## Conformers (computed, gas phase, atoms numbered as in the SMILES, hydrogens last, ±0.004 eV)

### C[Si](C)(C)/C=C(\OC(F)(F)F)C1CC1

conformer: shape, ΔE (eV)
1: C1-Si2-C5-C6 -58°; C5-C6-O7-C8 130°; C6-O7-C8-F9 -46°; C5-C6-C12-C13 -87°, 0.000
2: C1-Si2-C5-C6 -62°; C5-C6-O7-C8 -137°; C6-O7-C8-F9 164°; C5-C6-C12-C13 -96°, 0.027
3: C1-Si2-C5-C6 -157°; C5-C6-O7-C8 -88°; C6-O7-C8-F9 -10°; C5-C6-C12-C13 152°, 0.111

### C[Si](C)(C)/C=C(/S)C1CC1

1: C1-Si2-C5-C6 -30°; C5-C6-S7-H21 161°; C5-C6-C8-C9 -44°, 0.000
2: C1-Si2-C5-C6 86°; C5-C6-S7-H21 -3°; C5-C6-C8-C9 -137°, 0.005

### C[Si](C)(C)/C=C(\S)C1CC1

1: C1-Si2-C5-C6 66°; C5-C6-S7-H21 -155°; C5-C6-C8-C9 98°, 0.000
2: C1-Si2-C5-C6 -59°; C5-C6-S7-H21 -10°; C5-C6-C8-C9 -29°, 0.056

### C[Si](C)(C)/C=C(/c1ccc(N)cc1)C1CC1

1: C1-Si2-C5-C6 -158°; C5-C6-C7-C8 -148°; C9-C10-N11-H29 156°; C5-C6-C14-C15 -136°, 0.000
2: C1-Si2-C5-C6 158°; C5-C6-C7-C8 -35°; C9-C10-N11-H29 27°; C5-C6-C14-C15 141°, 0.000
3: C1-Si2-C5-C6 -85°; C5-C6-C7-C8 145°; C9-C10-N11-H29 27°; C5-C6-C14-C15 140°, 0.001

### C[Si](C)(C)/C=C(\c1ccc(N)cc1)C1CC1

1: C1-Si2-C5-C6 158°; C5-C6-C7-C8 77°; C9-C10-N11-H29 -156°; C5-C6-C14-C15 151°, 0.000
2: C1-Si2-C5-C6 156°; C5-C6-C7-C8 -100°; C9-C10-N11-H29 -157°; C5-C6-C14-C15 -139°, 0.003
3: C1-Si2-C5-C6 -94°; C5-C6-C7-C8 55°; C9-C10-N11-H29 156°; C5-C6-C14-C15 11°, 0.036
4: C1-Si2-C5-C6 150°; C5-C6-C7-C8 -123°; C9-C10-N11-H29 27°; C5-C6-C14-C15 41°, 0.054

### Cc1ccc(/C(=C\CCO)C2CC2)cc1

1: C4-C5-C6-C7 -87°; C6-C7-C8-C9 -115°; C7-C8-C9-O10 62°; C8-C9-O10-H26 -48°; C5-C6-C11-C12 -35°, 0.000
2: C4-C5-C6-C7 -118°; C6-C7-C8-C9 110°; C7-C8-C9-O10 -64°; C8-C9-O10-H26 45°; C5-C6-C11-C12 83°, 0.062
3: C4-C5-C6-C7 -124°; C6-C7-C8-C9 102°; C7-C8-C9-O10 58°; C8-C9-O10-H26 -68°; C5-C6-C11-C12 -163°, 0.098
4: C4-C5-C6-C7 -72°; C6-C7-C8-C9 -103°; C7-C8-C9-O10 -175°; C8-C9-O10-H26 -64°; C5-C6-C11-C12 -155°, 0.106
5: C4-C5-C6-C7 109°; C6-C7-C8-C9 -104°; C7-C8-C9-O10 -60°; C8-C9-O10-H26 68°; C5-C6-C11-C12 -158°, 0.108